Interaction energies of tetrahydrofuran, C1CCOC1 and fluorobenzene, Fc1ccccc1, O···C (computed, isolated molecules, molecules kept rigid in the shapes that they have in contact, zero with the same shapes far apart, ±0.4 kJ/mol):

| distance (Å) | interaction energy (kJ/mol) |
| --- | --- |
| 2.91 | -5.9 |
| 3.11 | -13.0 |
| 3.31 | -14.6 |
| 3.51 | -13.7 |
| 3.71 | -12.0 |
| 4.01 | -9.2 |
| 4.31 | -6.8 |
| 4.81 | -4.1 |
| 5.31 | -2.5 |
| 6.31 | -1.1 |
| 7.31 | -0.6 |
| 9.31 | -0.2 |